Proton affinities, computed (isolated molecules, 298.15 K, from a machine-learned potential, ±0.5 kcal/mol)

**NCNC(CO)C(=O)O**

ion formed           atom  proton affinity (kcal/mol)
[NH3+]CNC(CO)C(=O)O  N     229.6
NC[NH2+]C(CO)C(=O)O  N     227.8

**CCc1cc(CO)no1**

ion formed          atom  proton affinity (kcal/mol)
CCc1cc(CO)[nH+]o1   N     216.4
CCc1cc(C[OH2+])no1  O     193.5

**O=C(CO)C(O)C(F)F**

ion formed             atom  proton affinity (kcal/mol)
OCC(=[OH+])C(O)C(F)F   O     189.3
O=C(C[OH2+])C(O)C(F)F  O     185.1
O=C(CO)C([OH2+])C(F)F  O     184.4

**SCC#CCBr**

ion formed     atom  proton affinity (kcal/mol)
[SH2+]CC#CCBr  S     186.4

**CN(C)CC(=N)OCN**

ion formed           atom  proton affinity (kcal/mol)
CN(C)CC(=[NH2+])OCN  N     231.8
C[NH+](C)CC(=N)OCN   N     227.2
CN(C)CC(=N)OC[NH3+]  N     221.4

**C=CN1CCCO1**

ion formed      atom  proton affinity (kcal/mol)
C=C[NH+]1CCCO1  N     217.6
C=CN1CCC[OH+]1  O     194.9